**Vibrations, calculated (gas phase, harmonic)**

C[C@@H](CN)CCO, C5H13NO

Vibrational wavenumbers, cm⁻¹: 73, 116, 212, 224, 258, 297, 318, 348, 416, 454, 532, 761, 796, 868, 902, 908, 972, 993, 1021, 1071, 1079, 1111, 1138, 1168, 1208, 1264, 1292, 1314, 1346, 1370, 1401, 1407, 1413, 1436, 1471, 1505, 1507, 1510, 1514, 1520, 1654, 2976, 2993, 3001, 3013, 3031, 3061, 3070, 3083, 3103, 3116, 3498, 3549, 3583
Zero-point energy: 485.9 kJ/mol
Entropy at 298.15 K (vibrations below 60 cm^-1 counted as 60): 370.9 J/(mol K)
Rotational constants (GHz): 3.237, 2.045, 1.374

COCC(=O)O/N=C/C(C)=O, C6H9NO4

Vibrational wavenumbers, cm⁻¹: 24, 43, 68, 79, 99, 136, 150, 175, 218, 253, 296, 310, 396, 453, 546, 558, 580, 587, 732, 837, 944, 947, 954, 986, 1034, 1043, 1054, 1122, 1183, 1194, 1246, 1263, 1321, 1341, 1406, 1410, 1468, 1468, 1477, 1487, 1499, 1523, 1655, 1757, 1869, 3004, 3011, 3059, 3094, 3105, 3132, 3154, 3155, 3174
Zero-point energy: 401.2 kJ/mol
Entropy at 298.15 K (vibrations below 60 cm^-1 counted as 60): 469.1 J/(mol K)
Rotational constants (GHz): 4.006, 0.382, 0.359

COCC(=O)O/N=C\C(C)=O, C6H9NO4

Vibrational wavenumbers, cm⁻¹: 17, 31, 84, 103, 129, 147, 189, 209, 228, 310, 313, 357, 422, 492, 532, 543, 596, 616, 733, 806, 865, 916, 973, 977, 1039, 1042, 1053, 1163, 1184, 1197, 1244, 1273, 1321, 1324, 1403, 1408, 1456, 1464, 1480, 1484, 1499, 1522, 1662, 1742, 1858, 3011, 3024, 3060, 3093, 3122, 3136, 3155, 3171, 3187
Zero-point energy: 402.9 kJ/mol
Entropy at 298.15 K (vibrations below 60 cm^-1 counted as 60): 454.8 J/(mol K)
Rotational constants (GHz): 3.285, 0.460, 0.418

CS(=O)(=O)[C@@H]1[C@@H](SC(=O)O)[C@@H]1B(O)O, C5H9BO6S2

Vibrational wavenumbers, cm⁻¹: 45, 58, 82, 96, 106, 125, 134, 162, 203, 215, 238, 269, 314, 339, 371, 408, 455, 473, 511, 521, 530, 530, 580, 638, 698, 702, 728, 741, 771, 814, 843, 935, 968, 985, 998, 1031, 1044, 1062, 1104, 1112, 1152, 1175, 1184, 1258, 1284, 1352, 1356, 1358, 1382, 1440, 1448, 1462, 1474, 1755, 3059, 3131, 3164, 3177, 3180, 3186, 3752, 3766, 3846
Zero-point energy: 426.4 kJ/mol
Entropy at 298.15 K (vibrations below 60 cm^-1 counted as 60): 513.1 J/(mol K)
Rotational constants (GHz): 0.895, 0.372, 0.290

CS(=O)(=O)[C@@H]1[C@@H](SC(=O)O)[C@H]1B(O)O, C5H9BO6S2

Vibrational wavenumbers, cm⁻¹: 22, 34, 47, 75, 89, 93, 132, 150, 193, 211, 243, 256, 313, 332, 390, 402, 415, 492, 507, 514, 517, 524, 539, 586, 675, 695, 723, 738, 770, 800, 847, 919, 962, 980, 989, 1012, 1026, 1048, 1050, 1127, 1140, 1175, 1220, 1229, 1277, 1344, 1356, 1360, 1376, 1439, 1456, 1462, 1466, 1772, 3062, 3149, 3167, 3184, 3187, 3190, 3768, 3855, 3895
Zero-point energy: 424.5 kJ/mol
Entropy at 298.15 K (vibrations below 60 cm^-1 counted as 60): 525.5 J/(mol K)
Rotational constants (GHz): 0.570, 0.484, 0.294

CS(=O)(=O)[C@@H]1[C@H](SC(=O)O)[C@@H]1B(O)O, C5H9BO6S2

Vibrational wavenumbers, cm⁻¹: 32, 66, 84, 86, 121, 132, 141, 166, 189, 211, 222, 269, 337, 364, 397, 415, 442, 492, 509, 522, 559, 572, 576, 629, 671, 698, 714, 745, 752, 774, 791, 937, 973, 973, 987, 1025, 1043, 1053, 1098, 1124, 1149, 1178, 1200, 1277, 1320, 1347, 1353, 1357, 1380, 1437, 1446, 1461, 1473, 1738, 3058, 3120, 3164, 3170, 3179, 3181, 3727, 3766, 3846
Zero-point energy: 426.0 kJ/mol
Entropy at 298.15 K (vibrations below 60 cm^-1 counted as 60): 509.5 J/(mol K)
Rotational constants (GHz): 0.894, 0.439, 0.344